## Electron affinities of radicals (calculated, gas phase, 298.15 K, machine-learned potential, ±0.5 kcal/mol)

radical	anion	electron affinity (kcal/mol)
COCCC(C)C[NH]	COCCC(C)C[NH-]	19.9